## Conformers, computed (isolated molecules, atoms numbered as in the SMILES, hydrogens last, from a machine-learned potential, ±0.1 kcal/mol)

### CCOCN(c1ccnnc1)[C@H](C=O)C(C)=O

conformer,shape,ΔE (kcal/mol)
1,C1-C2-O3-C4 -177°; C2-O3-C4-N5 -67°; O3-C4-N5-C6 -72°; C4-N5-C6-C7 -170°; C4-N5-C12-C13 -124°,0.00
2,C1-C2-O3-C4 177°; C2-O3-C4-N5 68°; O3-C4-N5-C6 83°; C4-N5-C6-C7 154°; C4-N5-C12-C13 -82°,0.06
3,C1-C2-O3-C4 179°; C2-O3-C4-N5 -178°; O3-C4-N5-C6 86°; C4-N5-C6-C7 -11°; C4-N5-C12-C13 -108°,0.39
4,C1-C2-O3-C4 -79°; C2-O3-C4-N5 -77°; O3-C4-N5-C6 105°; C4-N5-C6-C7 -153°; C4-N5-C12-C13 -145°,0.83
5,C1-C2-O3-C4 -78°; C2-O3-C4-N5 -179°; O3-C4-N5-C6 -85°; C4-N5-C6-C7 -173°; C4-N5-C12-C13 -117°,2.19

### CCOCN1C[C@H](OC)c2nccnc21

conformer,shape,ΔE (kcal/mol)
1,C1-C2-O3-C4 68°; C2-O3-C4-N5 62°; O3-C4-N5-C6 60°; C6-C7-O8-C9 172°,0.00
2,C1-C2-O3-C4 -180°; C2-O3-C4-N5 -176°; O3-C4-N5-C6 -62°; C6-C7-O8-C9 175°,0.15
3,C1-C2-O3-C4 -173°; C2-O3-C4-N5 -68°; O3-C4-N5-C6 -54°; C6-C7-O8-C9 -65°,0.62
4,C1-C2-O3-C4 -173°; C2-O3-C4-N5 -68°; O3-C4-N5-C6 -55°; C6-C7-O8-C9 81°,0.79
5,C1-C2-O3-C4 -70°; C2-O3-C4-N5 -154°; O3-C4-N5-C6 -64°; C6-C7-O8-C9 175°,1.35

### CCOCNC(=O)c1nnno1

conformer,shape,ΔE (kcal/mol)
1,C1-C2-O3-C4 176°; C2-O3-C4-N5 72°; O3-C4-N5-C6 -101°; C4-N5-C6-O7 -4°; N5-C6-C8-N9 -2°,0.00
2,C1-C2-O3-C4 -69°; C2-O3-C4-N5 -69°; O3-C4-N5-C6 103°; C4-N5-C6-O7 4°; N5-C6-C8-N9 3°,0.64
3,C1-C2-O3-C4 -74°; C2-O3-C4-N5 92°; O3-C4-N5-C6 -113°; C4-N5-C6-O7 -1°; N5-C6-C8-N9 0°,1.87
4,C1-C2-O3-C4 -74°; C2-O3-C4-N5 -177°; O3-C4-N5-C6 -94°; C4-N5-C6-O7 -11°; N5-C6-C8-N9 -4°,2.83
5,C1-C2-O3-C4 -180°; C2-O3-C4-N5 -180°; O3-C4-N5-C6 -179°; C4-N5-C6-O7 0°; N5-C6-C8-N9 -1°,3.24

### CCOCNCc1ncnc(C(=O)OC)n1

conformer,shape,ΔE (kcal/mol)
1,C1-C2-O3-C4 180°; C2-O3-C4-N5 79°; O3-C4-N5-C6 59°; C4-N5-C6-C7 -72°; N5-C6-C7-N8 -47°,0.00
2,C1-C2-O3-C4 -174°; C2-O3-C4-N5 -68°; O3-C4-N5-C6 -55°; C4-N5-C6-C7 165°; N5-C6-C7-N8 153°,1.08
3,C1-C2-O3-C4 -62°; C2-O3-C4-N5 102°; O3-C4-N5-C6 64°; C4-N5-C6-C7 -68°; N5-C6-C7-N8 129°,1.43
4,C1-C2-O3-C4 72°; C2-O3-C4-N5 162°; O3-C4-N5-C6 -55°; C4-N5-C6-C7 76°; N5-C6-C7-N8 -137°,1.67
5,C1-C2-O3-C4 -83°; C2-O3-C4-N5 166°; O3-C4-N5-C6 -59°; C4-N5-C6-C7 74°; N5-C6-C7-N8 -134°,1.87